Isomers of C10H19BrN2O2S, computed (isolated molecules, 298.15 K, from a machine-learned potential, ±1.1 kJ/mol)

isomer: ΔH relative to the lowest isomer listed (kJ/mol)
CS[C@]1(Br)N(C)NC[C@@]1(C(C)=O)C(C)(C)O: 20.5
CS[C@]1(Br)N(C)NC[C@]1(C(C)=O)C(C)(C)O: 0.0